## Electron affinities of radicals (calculated, isolated molecules, 298.15 K, ±0.02 eV)

{"radical": "CC#CC=CC[S]", "anion": "CC#CC=CC[S-]", "electron_affinity_ev": 2.215}
{"radical": "[CH2]C(=O)C=CCC(C)C", "anion": "[CH2-]C(=O)C=CCC(C)C", "electron_affinity_ev": 1.987}
{"radical": "[CH2]C(=O)C=CCC(N)=O", "anion": "[CH2-]C(=O)C=CCC(N)=O", "electron_affinity_ev": 2.644}
{"radical": "CC(=O)C=C[CH]C(N)=O", "anion": "CC(=O)C=C[CH-]C(N)=O", "electron_affinity_ev": 2.395}
{"radical": "CC(=O)C=CCC([NH])=O", "anion": "CC(=O)C=CCC([NH-])=O", "electron_affinity_ev": 3.286}
{"radical": "[CH2]C(=O)C=CCO", "anion": "[CH2-]C(=O)C=CCO", "electron_affinity_ev": 2.491}
{"radical": "CC(=O)C=CC[O]", "anion": "CC(=O)C=CC[O-]", "electron_affinity_ev": 2.408}
{"radical": "[CH2]C(=O)C=CCS", "anion": "[CH2-]C(=O)C=CCS", "electron_affinity_ev": 2.171}
{"radical": "CC(=O)C=CC[S]", "anion": "CC(=O)C=CC[S-]", "electron_affinity_ev": 2.563}
{"radical": "[CH2]C(=O)C=CC[N+](=O)[O-]", "anion": "[CH2-]C(=O)C=CC[N+](=O)[O-]", "electron_affinity_ev": 2.503}